Bond strengths (calculated, isolated molecules, 298.15 K, machine-learned potential, ±2 kJ/mol)

COc1ccncc1S(C)(=O)=O

{"bond": "C-O", "radicals_formed": "[CH3] + CS(=O)(=O)c1cnccc1[O]", "bond_dissociation_enthalpy_kj_per_mol": 306.9}
{"bond": "C-O", "radicals_formed": "C[O] + CS(=O)(=O)c1[c]ccnc1", "bond_dissociation_enthalpy_kj_per_mol": 433.1}
{"bond": "C-S", "radicals_formed": "COc1[c]cncc1 + C[S](=O)=O", "bond_dissociation_enthalpy_kj_per_mol": 336.9}
{"bond": "C-S", "radicals_formed": "COc1ccncc1[S](=O)=O + [CH3]", "bond_dissociation_enthalpy_kj_per_mol": 304.8}
{"bond": "C-H", "radicals_formed": "[CH2]Oc1ccncc1S(C)(=O)=O + [H]", "bond_dissociation_enthalpy_kj_per_mol": 414.3}
{"bond": "C-H", "radicals_formed": "COc1[c]cncc1S(C)(=O)=O + [H]", "bond_dissociation_enthalpy_kj_per_mol": 474.2}
{"bond": "C-H", "radicals_formed": "COc1c[c]ncc1S(C)(=O)=O + [H]", "bond_dissociation_enthalpy_kj_per_mol": 449.6}
{"bond": "C-H", "radicals_formed": "COc1ccn[c]c1S(C)(=O)=O + [H]", "bond_dissociation_enthalpy_kj_per_mol": 460.1}
{"bond": "C-H", "radicals_formed": "[CH2]S(=O)(=O)c1cnccc1OC + [H]", "bond_dissociation_enthalpy_kj_per_mol": 436.8}

COc1ccncc1SC

{"bond": "C-O", "radicals_formed": "[CH3] + CSc1cnccc1[O]", "bond_dissociation_enthalpy_kj_per_mol": 272.2}
{"bond": "C-O", "radicals_formed": "C[O] + CSc1[c]ccnc1", "bond_dissociation_enthalpy_kj_per_mol": 428.3}
{"bond": "C-S", "radicals_formed": "COc1[c]cncc1 + C[S]", "bond_dissociation_enthalpy_kj_per_mol": 360.2}
{"bond": "C-S", "radicals_formed": "COc1ccncc1[S] + [CH3]", "bond_dissociation_enthalpy_kj_per_mol": 282.2}
{"bond": "C-H", "radicals_formed": "[CH2]Oc1ccncc1SC + [H]", "bond_dissociation_enthalpy_kj_per_mol": 412.4}
{"bond": "C-H", "radicals_formed": "COc1[c]cncc1SC + [H]", "bond_dissociation_enthalpy_kj_per_mol": 472.9}
{"bond": "C-H", "radicals_formed": "COc1c[c]ncc1SC + [H]", "bond_dissociation_enthalpy_kj_per_mol": 449.6}
{"bond": "C-H", "radicals_formed": "COc1ccn[c]c1SC + [H]", "bond_dissociation_enthalpy_kj_per_mol": 445.8}
{"bond": "C-H", "radicals_formed": "[CH2]Sc1cnccc1OC + [H]", "bond_dissociation_enthalpy_kj_per_mol": 395.7}

COc1cnccc1-c1ccccc1

{"bond": "C-O", "radicals_formed": "[CH3] + [O]c1cnccc1-c1ccccc1", "bond_dissociation_enthalpy_kj_per_mol": 264.6}
{"bond": "C-O", "radicals_formed": "C[O] + [c]1cnccc1-c1ccccc1", "bond_dissociation_enthalpy_kj_per_mol": 417.5}
{"bond": "C-C", "radicals_formed": "COc1[c]ccnc1 + [c]1ccccc1", "bond_dissociation_enthalpy_kj_per_mol": 485.8}
{"bond": "C-H", "radicals_formed": "[CH2]Oc1cnccc1-c1ccccc1 + [H]", "bond_dissociation_enthalpy_kj_per_mol": 409.4}
{"bond": "C-H", "radicals_formed": "COc1[c]nccc1-c1ccccc1 + [H]", "bond_dissociation_enthalpy_kj_per_mol": 440.3}
{"bond": "C-H", "radicals_formed": "COc1cn[c]cc1-c1ccccc1 + [H]", "bond_dissociation_enthalpy_kj_per_mol": 452.4}
{"bond": "C-H", "radicals_formed": "COc1cnc[c]c1-c1ccccc1 + [H]", "bond_dissociation_enthalpy_kj_per_mol": 471.9}
{"bond": "C-H", "radicals_formed": "COc1cnccc1-c1[c]cccc1 + [H]", "bond_dissociation_enthalpy_kj_per_mol": 471.2}
{"bond": "C-H", "radicals_formed": "COc1cnccc1-c1c[c]ccc1 + [H]", "bond_dissociation_enthalpy_kj_per_mol": 471.3}
{"bond": "C-H", "radicals_formed": "COc1cnccc1-c1cc[c]cc1 + [H]", "bond_dissociation_enthalpy_kj_per_mol": 472.1}

COc1cnccc1Br

{"bond": "C-O", "radicals_formed": "[CH3] + [O]c1cnccc1Br", "bond_dissociation_enthalpy_kj_per_mol": 271.4}
{"bond": "C-O", "radicals_formed": "C[O] + Brc1[c]cncc1", "bond_dissociation_enthalpy_kj_per_mol": 425.2}
{"bond": "C-Br", "radicals_formed": "COc1[c]ccnc1 + [Br]", "bond_dissociation_enthalpy_kj_per_mol": 334.6}
{"bond": "C-H", "radicals_formed": "[CH2]Oc1cnccc1Br + [H]", "bond_dissociation_enthalpy_kj_per_mol": 411.9}
{"bond": "C-H", "radicals_formed": "COc1[c]nccc1Br + [H]", "bond_dissociation_enthalpy_kj_per_mol": 440.9}
{"bond": "C-H", "radicals_formed": "COc1cn[c]cc1Br + [H]", "bond_dissociation_enthalpy_kj_per_mol": 452.9}
{"bond": "C-H", "radicals_formed": "COc1cnc[c]c1Br + [H]", "bond_dissociation_enthalpy_kj_per_mol": 476.4}

COc1cnccc1C

{"bond": "C-O", "radicals_formed": "[CH3] + Cc1ccncc1[O]", "bond_dissociation_enthalpy_kj_per_mol": 267.9}
{"bond": "C-O", "radicals_formed": "C[O] + Cc1[c]cncc1", "bond_dissociation_enthalpy_kj_per_mol": 426.2}
{"bond": "C-C", "radicals_formed": "COc1[c]ccnc1 + [CH3]", "bond_dissociation_enthalpy_kj_per_mol": 435.0}
{"bond": "C-H", "radicals_formed": "[CH2]Oc1cnccc1C + [H]", "bond_dissociation_enthalpy_kj_per_mol": 409.9}
{"bond": "C-H", "radicals_formed": "COc1[c]nccc1C + [H]", "bond_dissociation_enthalpy_kj_per_mol": 441.4}
{"bond": "C-H", "radicals_formed": "COc1cn[c]cc1C + [H]", "bond_dissociation_enthalpy_kj_per_mol": 451.3}
{"bond": "C-H", "radicals_formed": "COc1cnc[c]c1C + [H]", "bond_dissociation_enthalpy_kj_per_mol": 471.8}
{"bond": "C-H", "radicals_formed": "[CH2]c1ccncc1OC + [H]", "bond_dissociation_enthalpy_kj_per_mol": 378.3}

COc1cnccc1C(C)C

{"bond": "C-O", "radicals_formed": "[CH3] + CC(C)c1ccncc1[O]", "bond_dissociation_enthalpy_kj_per_mol": 266.2}
{"bond": "C-O", "radicals_formed": "C[O] + CC(C)c1[c]cncc1", "bond_dissociation_enthalpy_kj_per_mol": 423.7}
{"bond": "C-C", "radicals_formed": "COc1[c]ccnc1 + C[CH]C", "bond_dissociation_enthalpy_kj_per_mol": 421.9}
{"bond": "C-C", "radicals_formed": "C[CH]c1ccncc1OC + [CH3]", "bond_dissociation_enthalpy_kj_per_mol": 319.9}
{"bond": "C-H", "radicals_formed": "[CH2]Oc1cnccc1C(C)C + [H]", "bond_dissociation_enthalpy_kj_per_mol": 409.2}
{"bond": "C-H", "radicals_formed": "COc1[c]nccc1C(C)C + [H]", "bond_dissociation_enthalpy_kj_per_mol": 440.6}
{"bond": "C-H", "radicals_formed": "COc1cn[c]cc1C(C)C + [H]", "bond_dissociation_enthalpy_kj_per_mol": 451.3}
{"bond": "C-H", "radicals_formed": "COc1cnc[c]c1C(C)C + [H]", "bond_dissociation_enthalpy_kj_per_mol": 468.5}
{"bond": "C-H", "radicals_formed": "COc1cnccc1[C](C)C + [H]", "bond_dissociation_enthalpy_kj_per_mol": 373.6}
{"bond": "C-H", "radicals_formed": "[CH2]C(C)c1ccncc1OC + [H]", "bond_dissociation_enthalpy_kj_per_mol": 427.5}

COc1cnccc1C=O

{"bond": "C-O", "radicals_formed": "[CH3] + [O]c1cnccc1C=O", "bond_dissociation_enthalpy_kj_per_mol": 275.0}
{"bond": "C-O", "radicals_formed": "C[O] + O=Cc1[c]cncc1", "bond_dissociation_enthalpy_kj_per_mol": 431.8}
{"bond": "C-C", "radicals_formed": "COc1[c]ccnc1 + [CH]=O", "bond_dissociation_enthalpy_kj_per_mol": 401.8}
{"bond": "C-H", "radicals_formed": "[CH2]Oc1cnccc1C=O + [H]", "bond_dissociation_enthalpy_kj_per_mol": 412.2}
{"bond": "C-H", "radicals_formed": "COc1[c]nccc1C=O + [H]", "bond_dissociation_enthalpy_kj_per_mol": 440.3}
{"bond": "C-H", "radicals_formed": "COc1cn[c]cc1C=O + [H]", "bond_dissociation_enthalpy_kj_per_mol": 455.0}
{"bond": "C-H", "radicals_formed": "COc1cnc[c]c1C=O + [H]", "bond_dissociation_enthalpy_kj_per_mol": 481.2}
{"bond": "C-H", "radicals_formed": "COc1cnccc1[C]=O + [H]", "bond_dissociation_enthalpy_kj_per_mol": 384.6}

COc1cnccc1CN

{"bond": "C-O", "radicals_formed": "[CH3] + NCc1ccncc1[O]", "bond_dissociation_enthalpy_kj_per_mol": 268.0}
{"bond": "C-O", "radicals_formed": "C[O] + NCc1[c]cncc1", "bond_dissociation_enthalpy_kj_per_mol": 426.6}
{"bond": "C-C", "radicals_formed": "COc1[c]ccnc1 + [CH2]N", "bond_dissociation_enthalpy_kj_per_mol": 401.2}
{"bond": "C-N", "radicals_formed": "[CH2]c1ccncc1OC + [NH2]", "bond_dissociation_enthalpy_kj_per_mol": 309.3}
{"bond": "C-H", "radicals_formed": "[CH2]Oc1cnccc1CN + [H]", "bond_dissociation_enthalpy_kj_per_mol": 410.9}
{"bond": "C-H", "radicals_formed": "COc1[c]nccc1CN + [H]", "bond_dissociation_enthalpy_kj_per_mol": 441.0}
{"bond": "C-H", "radicals_formed": "COc1cn[c]cc1CN + [H]", "bond_dissociation_enthalpy_kj_per_mol": 451.3}
{"bond": "C-H", "radicals_formed": "COc1cnc[c]c1CN + [H]", "bond_dissociation_enthalpy_kj_per_mol": 471.4}
{"bond": "C-H", "radicals_formed": "COc1cnccc1[CH]N + [H]", "bond_dissociation_enthalpy_kj_per_mol": 332.8}
{"bond": "N-H", "radicals_formed": "COc1cnccc1C[NH] + [H]", "bond_dissociation_enthalpy_kj_per_mol": 418.3}